## Enthalpies of homolysis, calculated (isolated molecules, 298.15 K, machine-learned potential, ±0.02 eV)

### CN(C)c1cc(Br)n[nH]1

bond: radicals formed; enthalpy of homolysis (eV)
C-H: CN(C)c1[c]c(Br)n[nH]1 + [H]; 5.275
C-N: C[N]C + Brc1c[c][nH]n1; 4.422
C-H: [CH2]N(C)c1cc(Br)n[nH]1 + [H]; 3.977
N-H: CN(C)C1=CC(Br)=N[N]1 + [H]; 3.740
C-Br: CN(C)c1c[c]n[nH]1 + [Br]; 3.670
C-N: [CH3] + C[N]c1cc(Br)n[nH]1; 2.871

### CN(C)c1cc(C#N)[nH]n1

C-C: CN(C)c1c[c][nH]n1 + [C]#N; 5.995
C-H: CN(C)c1[c]c(C#N)[nH]n1 + [H]; 5.253
C-N: C[N]C + N#Cc1c[c]n[nH]1; 4.471
C-H: [CH2]N(C)c1cc(C#N)[nH]n1 + [H]; 3.984
N-H: CN(C)C1=N[N]C(C#N)=C1 + [H]; 3.811
C-N: [CH3] + C[N]c1cc(C#N)[nH]n1; 3.160